**Bond strengths (computed, gas phase, 298.15 K, ±1.8 kJ/mol)**

CCC1CCC(F)CC1

bond,radicals formed,bond dissociation enthalpy (kJ/mol)
C-C,[CH3] + [CH2]C1CCC(F)CC1,373.6
C-C,[CH2]C + FC1CC[CH]CC1,368.1
C-F,CCC1CC[CH]CC1 + [F],483.7
C-H,[CH2]CC1CCC(F)CC1 + [H],423.8
C-H,C[CH]C1CCC(F)CC1 + [H],413.2
C-H,CC[C]1CCC(F)CC1 + [H],408.1
C-H,CCC1[CH]CC(F)CC1 + [H],414.2
C-H,CCC1C[CH]C(F)CC1 + [H],419.7
C-H,CCC1CC[C](F)CC1 + [H],411.5

CC(CO)C[N+](=O)[O-]

bond,radicals formed,bond dissociation enthalpy (kJ/mol)
C-C,[CH3] + O=[N+]([O-])C[CH]CO,377.2
C-C,C[CH]C[N+](=O)[O-] + [CH2]O,362.9
C-O,[CH2]C(C)C[N+](=O)[O-] + [OH],400.7
C-C,C[CH]CO + [CH2][N+](=O)[O-],381.8
C-H,[CH2]C(CO)C[N+](=O)[O-] + [H],432.2
C-H,C[C](CO)C[N+](=O)[O-] + [H],404.0
C-H,CC([CH]O)C[N+](=O)[O-] + [H],402.4
O-H,CC(C[O])C[N+](=O)[O-] + [H],445.7
C-H,CC([CH][N+](=O)[O-])CO + [H],409.3
C-N,[CH2]C(C)CO + O=[N+][O-],265.9

C=CC1CNC(=O)C1

bond,radicals formed,bond dissociation enthalpy (kJ/mol)
C-C,[CH]=C + O=C1C[CH]CN1,412.8
C-H,[CH]=CC1CNC(=O)C1 + [H],466.1
C-H,C=[C]C1CNC(=O)C1 + [H],453.9
C-H,C=C[C]1CNC(=O)C1 + [H],347.4
C-H,C=CC1[CH]NC(=O)C1 + [H],389.7
N-H,C=CC1C[N]C(=O)C1 + [H],451.6
C-H,C=CC1[CH]C(=O)NC1 + [H],402.4

COCNCF

bond,radicals formed,bond dissociation enthalpy (kJ/mol)
C-O,[CH3] + [O]CNCF,350.8
C-O,C[O] + [CH2]NCF,347.7
C-N,[CH2]OC + [NH]CF,359.5
C-N,COC[NH] + [CH2]F,385.8
C-F,[CH2]NCOC + [F],470.5
C-H,[CH2]OCNCF + [H],406.4
C-H,CO[CH]NCF + [H],395.4
N-H,COC[N]CF + [H],419.8
C-H,COCN[CH]F + [H],416.7

ClC1CCCO1

bond,radicals formed,bond dissociation enthalpy (kJ/mol)
C-Cl,[Cl] + [CH]1CCCO1,350.9
C-H,Cl[C]1CCCO1 + [H],403.8
C-H,ClC1[CH]CCO1 + [H],408.5
C-H,ClC1C[CH]CO1 + [H],412.5
C-H,ClC1CC[CH]O1 + [H],401.4

ClCC(Br)CCl

bond,radicals formed,bond dissociation enthalpy (kJ/mol)
C-Cl,[Cl] + [CH2]C(Br)CCl,340.6
C-C,[CH2]Cl + ClC[CH]Br,362.4
C-Br,ClC[CH]CCl + [Br],285.7
C-H,Cl[CH]C(Br)CCl + [H],406.5
C-H,ClC[C](Br)CCl + [H],406.0